Distorted molecules, calculated positions (Å) and forces (eV/Å, ±0.009). Atoms in the order of the SMILES, hydrogens last

**O=[N+]([O-])/C(=C/C1CC1)C1CC1**

Energy above the relaxed shape: 0.156 eV

atom	x (Å)	y (Å)	z (Å)	Fx (eV/Å)	Fy (eV/Å)	Fz (eV/Å)
O1	-0.976	2.385	2.263	-0.003	0.001	-0.001
N2	-0.757	1.185	2.170	0.011	-0.007	0.021
O3	-0.924	0.380	3.076	0.001	0.003	-0.018
C4	-0.238	0.711	0.870	-0.010	0.005	-0.005
C5	0.307	-0.509	0.857	-0.011	0.009	0.013
C6	0.973	-1.132	-0.285	0.040	0.017	-0.056
C7	2.078	-2.124	0.005	0.030	0.015	-0.016
C8	0.765	-2.618	-0.502	2.271	1.755	-2.471
C9	-0.368	1.679	-0.236	0.014	-0.009	0.029
C10	-1.747	2.040	-0.712	-0.005	0.000	-0.020
C11	-0.857	1.202	-1.579	-0.005	0.010	-0.015
H12	0.269	-1.075	1.780	-0.001	-0.002	0.008
H13	1.092	-0.526	-1.169	0.003	-0.006	0.013
H14	2.319	-2.301	1.043	-0.011	-0.002	-0.008
H15	2.921	-2.126	-0.667	-0.002	0.009	0.000
H16	0.704	-2.957	-1.524	0.045	0.044	-0.015
H17	0.165	-3.086	0.136	-2.360	-1.835	2.533
H18	0.350	2.488	-0.236	-0.005	-0.001	-0.002
H19	-2.578	1.548	-0.229	0.005	0.007	-0.001
H20	-1.920	3.069	-0.986	-0.002	-0.003	0.005
H21	-1.104	0.156	-1.676	-0.003	-0.008	0.001
H22	-0.420	1.654	-2.456	-0.001	-0.002	0.006

**CN(/C=C\CF)CC(N)=O**

Energy above the relaxed shape: 0.520 eV

atom	x (Å)	y (Å)	z (Å)	Fx (eV/Å)	Fy (eV/Å)	Fz (eV/Å)
C1	0.196	0.821	1.209	-0.022	-0.005	-0.020
N2	0.214	0.554	-0.215	-0.253	0.086	-0.075
C3	0.917	-0.478	-0.770	-0.069	0.038	-0.034
C4	1.610	-1.489	-0.202	0.041	-0.034	-0.010
C5	1.790	-1.791	1.240	-0.014	0.005	0.013
F6	0.608	-2.320	1.803	-0.009	-0.003	0.002
C7	-0.493	1.476	-1.068	-0.522	0.460	-0.244
C8	-2.063	1.335	-1.175	6.766	-8.183	4.656
N9	-2.450	0.089	-0.641	-0.608	1.364	-0.678
O10	-2.725	2.116	-1.623	-5.558	6.298	-3.644
H11	1.146	1.237	1.550	0.013	0.002	-0.002
H12	-0.019	-0.085	1.774	-0.009	0.003	0.010
H13	-0.589	1.544	1.416	0.001	-0.015	-0.001
H14	0.869	-0.471	-1.852	-0.005	0.002	0.007
H15	2.029	-2.198	-0.901	-0.009	0.015	0.017
H16	2.043	-0.923	1.842	0.007	0.002	0.000
H17	2.557	-2.548	1.377	0.007	-0.004	0.001
H18	-0.120	1.394	-2.088	0.035	-0.003	-0.024
H19	-0.332	2.506	-0.752	0.144	0.038	0.019
H20	-3.432	-0.111	-0.694	-0.022	-0.242	0.099
H21	-1.814	-0.591	-0.271	0.087	0.178	-0.089

**COc1ccc([C@@H]2C=C[C@@H](CCl)C=C2)cc1**

Energy above the relaxed shape: 0.166 eV

atom	x (Å)	y (Å)	z (Å)	Fx (eV/Å)	Fy (eV/Å)	Fz (eV/Å)
C1	-2.977	-1.344	4.498	-0.005	0.007	-0.026
O2	-1.862	-1.821	3.773	0.003	0.008	-0.014
C3	-1.491	-1.106	2.676	0.028	-0.109	0.091
C4	-2.135	0.042	2.230	0.010	0.007	-0.021
C5	-1.662	0.693	1.089	0.005	-0.035	0.018
C6	-0.562	0.222	0.389	-0.003	0.035	-0.011
C7	-0.048	0.929	-0.852	-0.004	-0.028	0.017
C8	-0.174	0.043	-2.057	-0.023	-0.009	0.003
C9	0.844	-0.289	-2.850	0.001	-0.016	-0.015
C10	2.247	0.213	-2.668	-0.024	-0.004	0.004
C11	2.650	0.977	-3.927	-0.008	0.029	-0.006
Cl12	4.391	1.383	-3.932	0.003	0.003	0.006
C13	2.387	1.066	-1.444	-0.028	0.009	0.013
C14	1.365	1.398	-0.653	0.032	0.001	-0.010
C15	0.074	-0.935	0.854	0.060	-0.101	0.011
C16	-0.380	-1.593	1.981	1.178	-2.129	0.853
H17	-3.876	-1.334	3.878	0.008	0.001	0.015
H18	-2.795	-0.341	4.887	-0.007	0.005	0.004
H19	-3.115	-2.033	5.324	0.000	-0.008	0.004
H20	-2.994	0.439	2.749	0.007	-0.008	0.001
H21	-2.169	1.586	0.748	-0.007	0.021	-0.008
H22	-0.688	1.806	-0.999	-0.002	0.009	-0.001
H23	-1.160	-0.363	-2.254	0.015	0.010	0.003
H24	0.669	-0.955	-3.689	0.006	0.015	0.012
H25	2.925	-0.644	-2.589	0.007	-0.005	-0.003
H26	2.104	1.914	-3.999	0.008	-0.018	-0.004
H27	2.470	0.382	-4.819	0.006	-0.010	-0.004
H28	3.379	1.437	-1.223	0.008	0.003	0.001
H29	1.543	2.027	0.211	-0.002	-0.003	-0.004
H30	0.934	-1.317	0.321	-0.001	0.012	-0.003
H31	0.155	-2.575	2.381	-1.274	2.307	-0.926